# Bond dissociation enthalpy by substituent (computed, isolated molecules, 298.15 K, machine-learned potential, ±0.6 kcal/mol)

| substituent | molecule | product | bond dissociation enthalpy (kcal/mol) |
| --- | --- | --- | --- |
| fluoro | Nc1cccc(C(=O)OCF)c1 | Nc1cccc([C]=O)c1 + [O]CF | 94.8 |
| bromo | Nc1cccc(C(=O)OCBr)c1 | Nc1cccc([C]=O)c1 + [O]CBr | 95.0 |
| chloro | Nc1cccc(C(=O)OCCl)c1 | Nc1cccc([C]=O)c1 + [O]CCl | 96.7 |
| acetoxy | CC(=O)OCOC(=O)c1cccc(N)c1 | CC(=O)OC[O] + Nc1cccc([C]=O)c1 | 96.9 |
| methoxy | COCOC(=O)c1cccc(N)c1 | COC[O] + Nc1cccc([C]=O)c1 | 96.9 |
| methylthio | CSCOC(=O)c1cccc(N)c1 | CSC[O] + Nc1cccc([C]=O)c1 | 97.3 |
| carbamoyl | NC(=O)COC(=O)c1cccc(N)c1 | NC(=O)C[O] + Nc1cccc([C]=O)c1 | 98.0 |
| acetyl | CC(=O)COC(=O)c1cccc(N)c1 | CC(=O)C[O] + Nc1cccc([C]=O)c1 | 99.2 |
| nitro | Nc1cccc(C(=O)OC[N+](=O)[O-])c1 | Nc1cccc([C]=O)c1 + [O]C[N+](=O)[O-] | 99.3 |
| hydroxy | Nc1cccc(C(=O)OCO)c1 | Nc1cccc([C]=O)c1 + [O]CO | 99.4 |
| amino | NCOC(=O)c1cccc(N)c1 | NC[O] + Nc1cccc([C]=O)c1 | 99.4 |
| mercapto | Nc1cccc(C(=O)OCS)c1 | Nc1cccc([C]=O)c1 + [O]CS | 99.7 |
| tert-butyl | CC(C)(C)COC(=O)c1cccc(N)c1 | CC(C)(C)C[O] + Nc1cccc([C]=O)c1 | 99.8 |
| cyclopropyl | Nc1cccc(C(=O)OCC2CC2)c1 | Nc1cccc([C]=O)c1 + [O]CC1CC1 | 99.9 |
| aminomethyl | NCCOC(=O)c1cccc(N)c1 | NCC[O] + Nc1cccc([C]=O)c1 | 100.1 |
| formyl | Nc1cccc(C(=O)OCC=O)c1 | Nc1cccc([C]=O)c1 + [O]CC=O | 100.1 |
| phenyl | Nc1cccc(C(=O)OCc2ccccc2)c1 | Nc1cccc([C]=O)c1 + [O]Cc1ccccc1 | 100.2 |
| dimethylamino | CN(C)COC(=O)c1cccc(N)c1 | CN(C)C[O] + Nc1cccc([C]=O)c1 | 100.2 |
| isopropyl | CC(C)COC(=O)c1cccc(N)c1 | CC(C)C[O] + Nc1cccc([C]=O)c1 | 100.2 |
| vinyl | C=CCOC(=O)c1cccc(N)c1 | C=CC[O] + Nc1cccc([C]=O)c1 | 100.2 |
| ethynyl | C#CCOC(=O)c1cccc(N)c1 | C#CC[O] + Nc1cccc([C]=O)c1 | 100.3 |
| hydroxymethyl | Nc1cccc(C(=O)OCCO)c1 | Nc1cccc([C]=O)c1 + [O]CCO | 100.3 |
| ethyl | CCCOC(=O)c1cccc(N)c1 | CCC[O] + Nc1cccc([C]=O)c1 | 100.3 |
| trifluoromethyl | Nc1cccc(C(=O)OCC(F)(F)F)c1 | Nc1cccc([C]=O)c1 + [O]CC(F)(F)F | 100.3 |
| H | COC(=O)c1cccc(N)c1 | C[O] + Nc1cccc([C]=O)c1 | 100.3 |
| methyl | CCOC(=O)c1cccc(N)c1 | CC[O] + Nc1cccc([C]=O)c1 | 100.4 |
| methylsulfonyl | CS(=O)(=O)COC(=O)c1cccc(N)c1 | CS(=O)(=O)C[O] + Nc1cccc([C]=O)c1 | 100.5 |
| benzyl | Nc1cccc(C(=O)OCCc2ccccc2)c1 | Nc1cccc([C]=O)c1 + [O]CCc1ccccc1 | 100.6 |
| cyano | N#CCOC(=O)c1cccc(N)c1 | N#CC[O] + Nc1cccc([C]=O)c1 | 100.7 |
| carboxy | Nc1cccc(C(=O)OCC(=O)O)c1 | Nc1cccc([C]=O)c1 + [O]CC(=O)O | 101.0 |
| acetamido | CC(=O)NCOC(=O)c1cccc(N)c1 | CC(=O)NC[O] + Nc1cccc([C]=O)c1 | 101.4 |
| methoxycarbonyl | COC(=O)COC(=O)c1cccc(N)c1 | COC(=O)C[O] + Nc1cccc([C]=O)c1 | 101.7 |

| substituent | molecule | product | bond dissociation enthalpy (kcal/mol) |
| --- | --- | --- | --- |
| dimethylamino | CSc1cccc(CCN(C)C)c1 | CSc1c[c]cc(CCN(C)C)c1 + [H] | 112.1 |
| aminomethyl | CSc1cccc(CCCN)c1 | CSc1c[c]cc(CCCN)c1 + [H] | 112.2 |
| hydroxymethyl | CSc1cccc(CCCO)c1 | CSc1c[c]cc(CCCO)c1 + [H] | 112.2 |
| isopropyl | CSc1cccc(CCC(C)C)c1 | CSc1c[c]cc(CCC(C)C)c1 + [H] | 112.2 |
| tert-butyl | CSc1cccc(CCC(C)(C)C)c1 | CSc1c[c]cc(CCC(C)(C)C)c1 + [H] | 112.2 |
| methyl | CCCc1cccc(SC)c1 | CCCc1c[c]cc(SC)c1 + [H] | 112.3 |
| H | CCc1cccc(SC)c1 | CCc1c[c]cc(SC)c1 + [H] | 112.3 |
| vinyl | C=CCCc1cccc(SC)c1 | C=CCCc1c[c]cc(SC)c1 + [H] | 112.3 |
| ethynyl | C#CCCc1cccc(SC)c1 | C#CCCc1c[c]cc(SC)c1 + [H] | 112.3 |
| benzyl | CSc1cccc(CCCc2ccccc2)c1 | CSc1c[c]cc(CCCc2ccccc2)c1 + [H] | 112.4 |
| ethyl | CCCCc1cccc(SC)c1 | CCCCc1c[c]cc(SC)c1 + [H] | 112.4 |
| carbamoyl | CSc1cccc(CCC(N)=O)c1 | CSc1c[c]cc(CCC(N)=O)c1 + [H] | 112.4 |
| mercapto | CSc1cccc(CCS)c1 | CSc1c[c]cc(CCS)c1 + [H] | 112.4 |
| acetyl | CSc1cccc(CCC(C)=O)c1 | CSc1c[c]cc(CCC(C)=O)c1 + [H] | 112.4 |
| cyclopropyl | CSc1cccc(CCC2CC2)c1 | CSc1c[c]cc(CCC2CC2)c1 + [H] | 112.4 |
| acetoxy | CSc1cccc(CCOC(C)=O)c1 | CSc1c[c]cc(CCOC(C)=O)c1 + [H] | 112.4 |
| acetamido | CSc1cccc(CCNC(C)=O)c1 | CSc1c[c]cc(CCNC(C)=O)c1 + [H] | 112.4 |
| phenyl | CSc1cccc(CCc2ccccc2)c1 | CSc1c[c]cc(CCc2ccccc2)c1 + [H] | 112.4 |
| formyl | CSc1cccc(CCC=O)c1 | CSc1c[c]cc(CCC=O)c1 + [H] | 112.4 |
| methoxycarbonyl | COC(=O)CCc1cccc(SC)c1 | COC(=O)CCc1c[c]cc(SC)c1 + [H] | 112.4 |
| amino | CSc1cccc(CCN)c1 | CSc1c[c]cc(CCN)c1 + [H] | 112.4 |
| methoxy | COCCc1cccc(SC)c1 | COCCc1c[c]cc(SC)c1 + [H] | 112.4 |
| fluoro | CSc1cccc(CCF)c1 | CSc1c[c]cc(CCF)c1 + [H] | 112.5 |
| chloro | CSc1cccc(CCCl)c1 | CSc1c[c]cc(CCCl)c1 + [H] | 112.5 |
| carboxy | CSc1cccc(CCC(=O)O)c1 | CSc1c[c]cc(CCC(=O)O)c1 + [H] | 112.5 |
| bromo | CSc1cccc(CCBr)c1 | CSc1c[c]cc(CCBr)c1 + [H] | 112.5 |
| methylthio | CSCCc1cccc(SC)c1 | CSCCc1c[c]cc(SC)c1 + [H] | 112.5 |
| trifluoromethyl | CSc1cccc(CCC(F)(F)F)c1 | CSc1c[c]cc(CCC(F)(F)F)c1 + [H] | 112.5 |
| hydroxy | CSc1cccc(CCO)c1 | CSc1c[c]cc(CCO)c1 + [H] | 112.6 |
| cyano | CSc1cccc(CCC#N)c1 | CSc1c[c]cc(CCC#N)c1 + [H] | 112.6 |
| methylsulfonyl | CSc1cccc(CCS(C)(=O)=O)c1 | CSc1c[c]cc(CCS(C)(=O)=O)c1 + [H] | 112.7 |
| nitro | CSc1cccc(CC[N+](=O)[O-])c1 | CSc1c[c]cc(CC[N+](=O)[O-])c1 + [H] | 112.7 |

| substituent | molecule | product | bond dissociation enthalpy (kcal/mol) |
| --- | --- | --- | --- |
| phenyl | SC1CCN(c2ccccc2)CC1 | SC1C[CH]N(c2ccccc2)CC1 + [H] | 90.3 |
| isopropyl | CC(C)N1CCC(S)CC1 | CC(C)N1[CH]CC(S)CC1 + [H] | 91.0 |
| tert-butyl | CC(C)(C)N1CCC(S)CC1 | CC(C)(C)N1[CH]CC(S)CC1 + [H] | 91.2 |
| hydroxymethyl | OCN1CCC(S)CC1 | OCN1[CH]CC(S)CC1 + [H] | 91.5 |
| aminomethyl | NCN1CCC(S)CC1 | NCN1[CH]CC(S)CC1 + [H] | 91.5 |
| amino | NN1CCC(S)CC1 | NN1[CH]CC(S)CC1 + [H] | 91.7 |
| H | SC1CCNCC1 | SC1C[CH]NCC1 + [H] | 91.8 |
| vinyl | C=CN1CCC(S)CC1 | C=CN1[CH]CC(S)CC1 + [H] | 91.8 |
| ethyl | CCN1CCC(S)CC1 | CCN1[CH]CC(S)CC1 + [H] | 92.0 |
| cyclopropyl | SC1CCN(C2CC2)CC1 | SC1C[CH]N(C2CC2)CC1 + [H] | 92.1 |
| benzyl | SC1CCN(Cc2ccccc2)CC1 | SC1C[CH]N(Cc2ccccc2)CC1 + [H] | 92.1 |
| methyl | CN1CCC(S)CC1 | CN1[CH]CC(S)CC1 + [H] | 92.2 |
| dimethylamino | CN(C)N1CCC(S)CC1 | CN(C)N1[CH]CC(S)CC1 + [H] | 92.2 |
| carbamoyl | NC(=O)N1CCC(S)CC1 | NC(=O)N1[CH]CC(S)CC1 + [H] | 92.3 |
| acetyl | CC(=O)N1CCC(S)CC1 | CC(=O)N1[CH]CC(S)CC1 + [H] | 92.7 |
| methylthio | CSN1CCC(S)CC1 | CSN1[CH]CC(S)CC1 + [H] | 92.8 |
| acetamido | CC(=O)NN1CCC(S)CC1 | CC(=O)NN1[CH]CC(S)CC1 + [H] | 93.0 |
| nitro | O=[N+]([O-])N1CCC(S)CC1 | O=[N+]([O-])N1[CH]CC(S)CC1 + [H] | 93.1 |
| methoxycarbonyl | COC(=O)N1CCC(S)CC1 | COC(=O)N1[CH]CC(S)CC1 + [H] | 93.3 |
| ethynyl | C#CN1CCC(S)CC1 | C#CN1[CH]CC(S)CC1 + [H] | 93.4 |
| mercapto | SC1CCN(S)CC1 | SC1C[CH]N(S)CC1 + [H] | 93.7 |
| formyl | O=CN1CCC(S)CC1 | O=CN1[CH]CC(S)CC1 + [H] | 94.2 |
| carboxy | O=C(O)N1CCC(S)CC1 | O=C(O)N1[CH]CC(S)CC1 + [H] | 94.4 |
| acetoxy | CC(=O)ON1CCC(S)CC1 | CC(=O)ON1[CH]CC(S)CC1 + [H] | 94.5 |
| methylsulfonyl | CS(=O)(=O)N1CCC(S)CC1 | CS(=O)(=O)N1[CH]CC(S)CC1 + [H] | 94.6 |
| cyano | N#CN1CCC(S)CC1 | N#CN1[CH]CC(S)CC1 + [H] | 94.7 |
| methoxy | CON1CCC(S)CC1 | CON1[CH]CC(S)CC1 + [H] | 95.0 |
| hydroxy | ON1CCC(S)CC1 | ON1[CH]CC(S)CC1 + [H] | 95.2 |
| trifluoromethyl | FC(F)(F)N1CCC(S)CC1 | FC(F)(F)N1[CH]CC(S)CC1 + [H] | 95.2 |
| chloro | SC1CCN(Cl)CC1 | SC1C[CH]N(Cl)CC1 + [H] | 95.4 |
| fluoro | FN1CCC(S)CC1 | FN1[CH]CC(S)CC1 + [H] | 96.2 |